Isomers, calculated (gas phase, 298.15 K, ±0.3 kcal/mol)

C10H17N3O:

| isomer | enthalpy above the lowest of these (kcal/mol) |
| --- | --- |
| C[C@@H]1CCCC[C@@H](Cc2nnco2)N1 | 0.0 |
| C[C@@H]1CCCC[C@H](Cc2nnco2)N1 | 1.1 |

C6H4N2S:

| isomer | enthalpy above the lowest of these (kcal/mol) |
| --- | --- |
| N#Cc1cccnc1S | 0.0 |
| N#Cc1ccnc(S)c1 | 0.7 |
| N#Cc1ncccc1S | 2.7 |
| C#Cc1cnc(S)cn1 | 40.5 |